Bond lengths and angles (calculated, gas phase, atoms numbered as in the SMILES, hydrogens last)

CP(C)[C@H](Br)CO:

bond: length (Å)
C1-P2: 1.831
P2-C3: 1.829
P2-C4: 1.845
C4-Br5: 1.977
C4-C6: 1.520
C6-O7: 1.408
C1-H8: 1.090
C1-H9: 1.090
C1-H10: 1.089
C3-H11: 1.089
C3-H12: 1.089
C3-H13: 1.090
C4-H14: 1.089
C6-H15: 1.090
C6-H16: 1.094
O7-H17: 0.962

angle: value (degrees)
C1-P2-C3: 100.3
C1-P2-C4: 102.1
C3-P2-C4: 100.7
P2-C4-Br5: 115.7
P2-C4-C6: 112.2
Br5-C4-C6: 107.9
C4-C6-O7: 113.3

CP(C)[C@H](Br)CS:

bond: length (Å)
C1-P2: 1.830
P2-C3: 1.828
P2-C4: 1.849
C4-Br5: 1.977
C4-C6: 1.522
C6-S7: 1.814
C1-H8: 1.089
C1-H9: 1.090
C1-H10: 1.089
C3-H11: 1.089
C3-H12: 1.089
C3-H13: 1.089
C4-H14: 1.088
C6-H15: 1.088
C6-H16: 1.088
S7-H17: 1.338

angle: value (degrees)
C1-P2-C3: 100.6
C1-P2-C4: 101.9
C3-P2-C4: 100.6
P2-C4-Br5: 114.8
P2-C4-C6: 112.8
Br5-C4-C6: 107.5
C4-C6-S7: 112.7

CP(C)[C@H](Br)Cc1ccc(Cl)cc1:

bond: length (Å)
C1-P2: 1.832
P2-C3: 1.831
P2-C4: 1.851
C4-Br5: 1.975
C4-C6: 1.533
C6-C7: 1.504
C7:C8: 1.395
C8:C9: 1.390
C9:C10: 1.388
C10-Cl11: 1.732
C10:C12: 1.389
C12:C13: 1.390
C13:C7: 1.395
C1-H14: 1.089
C1-H15: 1.090
C1-H16: 1.090
C3-H17: 1.088
C3-H18: 1.090
C3-H19: 1.090
C4-H20: 1.090
C6-H21: 1.092
C6-H22: 1.090
C8-H23: 1.082
C9-H24: 1.080
C12-H25: 1.080
C13-H26: 1.081

angle: value (degrees)
C1-P2-C3: 99.2
C1-P2-C4: 99.4
C3-P2-C4: 104.4
P2-C4-Br5: 115.2
P2-C4-C6: 114.2
Br5-C4-C6: 110.2
C4-C6-C7: 114.7
C6-C7-C8: 120.0
C6-C7-C13: 121.4
C8-C7-C13: 118.5
C7-C8-C9: 121.2
C8-C9-C10: 119.0
C9-C10-Cl11: 119.5
C9-C10-C12: 121.0

CP(C)C[C@H](Br)CC(=O)O:

bond: length (Å)
C1-P2: 1.837
P2-C3: 1.836
P2-C4: 1.856
C4-C5: 1.519
C5-Br6: 1.964
C5-C7: 1.518
C7-C8: 1.505
C8=O9: 1.204
C8-O10: 1.346
C1-H11: 1.089
C1-H12: 1.090
C1-H13: 1.091
C3-H14: 1.090
C3-H15: 1.087
C3-H16: 1.091
C4-H17: 1.093
C4-H18: 1.092
C5-H19: 1.086
C7-H20: 1.090
C7-H21: 1.090
O10-H22: 0.966

angle: value (degrees)
C1-P2-C3: 98.3
C1-P2-C4: 97.2
C3-P2-C4: 101.5
P2-C4-C5: 116.3
C4-C5-Br6: 110.4
C4-C5-C7: 114.8
Br6-C5-C7: 107.4
C5-C7-C8: 112.1
C7-C8-O9: 126.1
C7-C8-O10: 111.2
O9-C8-O10: 122.7

CP(C)C[C@H](Br)c1ccc(Cl)cc1:

bond: length (Å)
C1-P2: 1.837
P2-C3: 1.837
P2-C4: 1.859
C4-C5: 1.519
C5-Br6: 1.971
C5-C7: 1.499
C7:C8: 1.392
C8:C9: 1.392
C9:C10: 1.386
C10-Cl11: 1.730
C10:C12: 1.391
C12:C13: 1.386
C13:C7: 1.395
C1-H14: 1.091
C1-H15: 1.089
C1-H16: 1.089
C3-H17: 1.092
C3-H18: 1.090
C3-H19: 1.089
C4-H20: 1.091
C4-H21: 1.093
C5-H22: 1.087
C8-H23: 1.082
C9-H24: 1.080
C12-H25: 1.080
C13-H26: 1.082

angle: value (degrees)
C1-P2-C3: 98.4
C1-P2-C4: 97.1
C3-P2-C4: 101.5
P2-C4-C5: 112.3
C4-C5-Br6: 109.0
C4-C5-C7: 113.5
Br6-C5-C7: 110.3
C5-C7-C8: 119.4
C5-C7-C13: 121.4
C8-C7-C13: 119.1
C7-C8-C9: 120.9
C8-C9-C10: 119.0
C9-C10-Cl11: 119.5
C9-C10-C12: 121.1

CP(C)C[C@H](Br)c1cccs1:

bond: length (Å)
C1-P2: 1.836
P2-C3: 1.837
P2-C4: 1.858
C4-C5: 1.519
C5-Br6: 1.974
C5-C7: 1.486
C7:C8: 1.368
C8:C9: 1.422
C9:C10: 1.365
C10:S11: 1.712
S11:C7: 1.721
C1-H12: 1.091
C1-H13: 1.090
C1-H14: 1.089
C3-H15: 1.089
C3-H16: 1.091
C3-H17: 1.089
C4-H18: 1.093
C4-H19: 1.091
C5-H20: 1.087
C8-H21: 1.080
C9-H22: 1.079
C10-H23: 1.077

angle: value (degrees)
C1-P2-C3: 98.6
C1-P2-C4: 101.7
C3-P2-C4: 97.1
P2-C4-C5: 112.1
C4-C5-Br6: 109.1
C4-C5-C7: 114.1
Br6-C5-C7: 110.4
C5-C7-C8: 126.1
C5-C7-S11: 122.5
C8-C7-S11: 111.1
C7-C8-C9: 112.8
C8-C9-C10: 112.2
C9-C10-S11: 111.9
C10-S11-C7: 91.9